Enthalpies of homolysis, calculated (isolated molecules, 298.15 K, some bonds left out, ±0.02 eV):

**CC(=O)OOC(=O)Cc1ccc([N+](=O)[O-])cc1**

| bond | radicals formed | enthalpy of homolysis (eV) |
| --- | --- | --- |
| O-O | CC([O])=O + [O]C(=O)Cc1ccc([N+](=O)[O-])cc1 | 1.547 |
| C-N | CC(=O)OOC(=O)Cc1cc[c]cc1 + O=[N+][O-] | 3.194 |
| C-H | CC(=O)OOC(=O)[CH]c1ccc([N+](=O)[O-])cc1 + [H] | 3.701 |
| C-O | CC(=O)O[O] + O=[C]Cc1ccc([N+](=O)[O-])cc1 | 3.709 |
| C-O | C[C]=O + [O]OC(=O)Cc1ccc([N+](=O)[O-])cc1 | 3.768 |
| C-H | [CH2]C(=O)OOC(=O)Cc1ccc([N+](=O)[O-])cc1 + [H] | 4.312 |
| C-C | [CH2]C(=O)OOC(C)=O + O=[N+]([O-])c1cc[c]cc1 | 4.313 |
| C-H | CC(=O)OOC(=O)Cc1[c]cc([N+](=O)[O-])cc1 + [H] | 4.918 |
| C-H | CC(=O)OOC(=O)Cc1c[c]c([N+](=O)[O-])cc1 + [H] | 5.015 |

**C=CCOC(=O)CN**

| bond | radicals formed | enthalpy of homolysis (eV) |
| --- | --- | --- |
| C-H | C=CCOC(=O)[CH]N + [H] | 3.504 |
| C-N | [CH2]C(=O)OCC=C + [NH2] | 3.574 |
| C-H | C=C[CH]OC(=O)CN + [H] | 3.609 |
| C-C | C=CCO[C]=O + [CH2]N | 3.753 |
| C-C | [CH]=C + [CH2]OC(=O)CN | 4.311 |
| C-O | C=CC[O] + NC[C]=O | 4.314 |
| N-H | C=CCOC(=O)C[NH] + [H] | 4.359 |
| C-H | C=[C]COC(=O)CN + [H] | 4.752 |
| C-H | [CH]=CCOC(=O)CN + [H] | 4.846 |

**CC(=O)c1cccc(C(N)=O)c1**

| bond | radicals formed | enthalpy of homolysis (eV) |
| --- | --- | --- |
| C-C | [CH3] + NC(=O)c1cccc([C]=O)c1 | 3.711 |
| C-H | [CH2]C(=O)c1cccc(C(N)=O)c1 + [H] | 4.192 |
| C-C | C[C]=O + NC(=O)c1c[c]ccc1 | 4.263 |
| C-N | CC(=O)c1cccc([C]=O)c1 + [NH2] | 4.278 |
| C-C | CC(=O)c1c[c]ccc1 + N[C]=O | 4.373 |
| C-H | CC(=O)c1[c]c(C(N)=O)ccc1 + [H] | 4.803 |
| N-H | CC(=O)c1cccc(C([NH])=O)c1 + [H] | 4.806 |
| C-H | CC(=O)c1cc[c]c(C(N)=O)c1 + [H] | 4.820 |
| C-H | CC(=O)c1[c]ccc(C(N)=O)c1 + [H] | 4.862 |
| C-H | CC(=O)c1c[c]cc(C(N)=O)c1 + [H] | 4.904 |

**CN(C)CC(=O)CC(O)CN**

| bond | radicals formed | enthalpy of homolysis (eV) |
| --- | --- | --- |
| C-N | C[N]C + [CH2]C(=O)CC(O)CN | 3.197 |
| C-C | [CH2]N(C)C + NCC(O)C[C]=O | 3.289 |
| C-H | CN(C)[CH]C(=O)CC(O)CN + [H] | 3.361 |
| C-N | [CH3] + C[N]CC(=O)CC(O)CN | 3.413 |
| C-C | CN(C)CC(=O)C[CH]O + [CH2]N | 3.432 |
| C-C | [CH2]C(=O)CN(C)C + NC[CH]O | 3.491 |
| C-C | CN(C)C[C]=O + [CH2]C(O)CN | 3.654 |
| C-N | [CH2]C(O)CC(=O)CN(C)C + [NH2] | 3.811 |
| C-H | CN(C)CC(=O)CC(O)[CH]N + [H] | 4.016 |
| C-H | CN(C)CC(=O)[CH]C(O)CN + [H] | 4.019 |
| C-H | [CH2]N(C)CC(=O)CC(O)CN + [H] | 4.063 |
| C-H | CN(C)CC(=O)C[C](O)CN + [H] | 4.089 |
| C-O | CN(C)CC(=O)C[CH]CN + [OH] | 4.244 |
| N-H | CN(C)CC(=O)CC(O)C[NH] + [H] | 4.338 |
| O-H | CN(C)CC(=O)CC([O])CN + [H] | 4.676 |

**OCC1CCCC(F)N1**

| bond | radicals formed | enthalpy of homolysis (eV) |
| --- | --- | --- |
| C-C | [CH2]O + FC1CCC[CH]N1 | 3.598 |
| C-H | OC[C]1CCCC(F)N1 + [H] | 4.060 |
| C-H | O[CH]C1CCCC(F)N1 + [H] | 4.091 |
| C-O | [OH] + [CH2]C1CCCC(F)N1 | 4.150 |
| C-H | OCC1CCC[C](F)N1 + [H] | 4.235 |
| N-H | OCC1CCCC(F)[N]1 + [H] | 4.264 |
| C-H | OCC1C[CH]CC(F)N1 + [H] | 4.326 |
| C-H | OCC1CC[CH]C(F)N1 + [H] | 4.369 |
| O-H | [O]CC1CCCC(F)N1 + [H] | 4.572 |
| C-F | OCC1CCC[CH]N1 + [F] | 4.980 |

**COC(=O)CSCNC(C)=O**

| bond | radicals formed | enthalpy of homolysis (eV) |
| --- | --- | --- |
| C-S | COC(=O)C[S] + [CH2]NC(C)=O | 3.049 |
| C-S | [CH2]C(=O)OC + CC(=O)NC[S] | 3.079 |
| C-H | COC(=O)[CH]SCNC(C)=O + [H] | 3.652 |
| C-C | CO[C]=O + [CH2]SCNC(C)=O | 3.737 |
| C-O | [CH3] + CC(=O)NCSCC([O])=O | 3.819 |
| C-H | COC(=O)CS[CH]NC(C)=O + [H] | 3.845 |
| C-C | COC(=O)CSCN[C]=O + [CH3] | 3.848 |
| C-N | [CH2]SCC(=O)OC + CC([NH])=O | 3.918 |
| C-N | COC(=O)CSC[NH] + C[C]=O | 4.232 |
| C-H | [CH2]C(=O)NCSCC(=O)OC + [H] | 4.264 |
| C-H | [CH2]OC(=O)CSCNC(C)=O + [H] | 4.328 |
| C-O | C[O] + CC(=O)NCSC[C]=O | 4.341 |
| N-H | COC(=O)CSC[N]C(C)=O + [H] | 4.670 |

**C=CN(O)c1cccnn1**

| bond | radicals formed | enthalpy of homolysis (eV) |
| --- | --- | --- |
| N-O | C=C[N]c1cccnn1 + [OH] | 2.007 |
| O-H | C=CN([O])c1cccnn1 + [H] | 3.051 |
| C-N | C=C[N]O + [c]1cccnn1 | 3.250 |
| C-N | [CH]=C + O[N]c1cccnn1 | 3.300 |
| C-H | C=[C]N(O)c1cccnn1 + [H] | 4.604 |
| C-H | C=CN(O)c1cc[c]nn1 + [H] | 4.786 |
| C-H | C=CN(O)c1[c]ccnn1 + [H] | 4.797 |
| C-H | C=CN(O)c1c[c]cnn1 + [H] | 4.869 |
| C-H | [CH]=CN(O)c1cccnn1 + [H] | 4.955 |

**O=C1CC(c2ccccc2)CCN1S**

| bond | radicals formed | enthalpy of homolysis (eV) |
| --- | --- | --- |
| N-S | O=C1CC(c2ccccc2)CC[N]1 + [SH] | 2.990 |
| S-H | O=C1CC(c2ccccc2)CCN1[S] + [H] | 3.293 |
| C-H | O=C1C[C](c2ccccc2)CCN1S + [H] | 3.814 |
| C-H | O=C1CC(c2ccccc2)C[CH]N1S + [H] | 3.991 |
| C-H | O=C1[CH]C(c2ccccc2)CCN1S + [H] | 4.055 |
| C-H | O=C1CC(c2ccccc2)[CH]CN1S + [H] | 4.339 |
| C-C | O=C1C[CH]CCN1S + [c]1ccccc1 | 4.425 |
| C-H | O=C1CC(c2[c]cccc2)CCN1S + [H] | 4.867 |
| C-H | O=C1CC(c2c[c]ccc2)CCN1S + [H] | 4.882 |
| C-H | O=C1CC(c2cc[c]cc2)CCN1S + [H] | 4.903 |